Reaction energies, computed (gas phase, 298.15 K, ±0.03 eV):

| reaction | reaction enthalpy (eV) | Gibbs energy of reaction (eV) |
| --- | --- | --- |
| COc1ccc(CC#N)cc1 + nitric acid (O[N+](=O)[O-]) → COc1ccc(CC#N)cc1[N+](=O)[O-] + water (O) | -1.042 | -0.983 |
| COc1ccc(CC#N)cc1 + chlorine (ClCl) → COc1ccc(CC#N)cc1Cl + hydrogen chloride (Cl) | -1.151 | -1.128 |
| COc1ccc(CC#N)cc1 + methane (C) → acetonitrile (CC#N) + COc1ccc(C)cc1 | 0.049 | -0.031 |
| COc1ccc(CC#N)cc1 + chlorine (ClCl) → COc1ccc(CC#N)c(Cl)c1 + hydrogen chloride (Cl) | -1.293 | -1.265 |
| COc1ccc(CC#N)cc1 + methane (C) → hydrogen cyanide (C#N) + CCc1ccc(OC)cc1 | 0.397 | 0.373 |
| COc1ccc(CC#N)cc1 + chlorine (ClCl) → COc1ccc(C(Cl)C#N)cc1 + hydrogen chloride (Cl) | -1.024 | -0.999 |
| COc1ccc(CC#N)cc1 + nitric acid (O[N+](=O)[O-]) → COc1ccc(CC#N)c([N+](=O)[O-])c1 + water (O) | -1.215 | -1.134 |
| COc1ccc(CC#N)cc1 + water (O) → COc1ccc(CC(N)=O)cc1 | -0.800 | -0.319 |